**Computed conformers (gas phase, atoms numbered as in the SMILES, hydrogens last, machine-learned potential, ±0.4 kJ/mol)**

**CC(=O)N/C=N\C(=O)CC(=O)O**

conformer	shape	energy above the lowest (kJ/mol)
1	C1-C2-N4-C5 180°; C2-N4-C5-N6 -177°; C5-N6-C7-O8 -13°; N6-C7-C9-C10 -73°; C7-C9-C10-O11 -16°; hydrogen bond N4-H···O8 1.89 Å	0.00
2	C1-C2-N4-C5 179°; C2-N4-C5-N6 176°; C5-N6-C7-O8 17°; N6-C7-C9-C10 73°; C7-C9-C10-O11 17°; hydrogen bond N4-H···O8 1.91 Å	0.11
3	C1-C2-N4-C5 -180°; C2-N4-C5-N6 -179°; C5-N6-C7-O8 -3°; N6-C7-C9-C10 -171°; C7-C9-C10-O11 170°; hydrogen bond N4-H···O8 1.89 Å; hydrogen bond O12-H···O8 1.74 Å	0.30
4	C1-C2-N4-C5 -1°; C2-N4-C5-N6 179°; C5-N6-C7-O8 1°; N6-C7-C9-C10 -49°; C7-C9-C10-O11 -141°; hydrogen bond N4-H···O8 1.90 Å; hydrogen bond O12-H···N6 1.81 Å	7.92

**C=C[C@H](C#N)O/C=C/[Si](C)(C)C**

conformer	shape	energy above the lowest (kJ/mol)
1	C1-C2-C3-C4 -2°; C2-C3-O6-C7 -165°; C3-O6-C7-C8 -3°; C7-C8-Si9-C10 -120°	0.00
2	C1-C2-C3-C4 -115°; C2-C3-O6-C7 -169°; C3-O6-C7-C8 -1°; C7-C8-Si9-C10 -121°	2.22
3	C1-C2-C3-C4 -14°; C2-C3-O6-C7 65°; C3-O6-C7-C8 3°; C7-C8-Si9-C10 121°	6.74
4	C1-C2-C3-C4 -116°; C2-C3-O6-C7 68°; C3-O6-C7-C8 4°; C7-C8-Si9-C10 121°	12.00